Heats of reaction (calculated, gas phase, 298.15 K, from a machine-learned potential, ±0.6 kcal/mol):

reaction	type	reaction enthalpy (kcal/mol)
OCC(Br)C(Br)OC[SiH3] -> OCC=COC[SiH3] + bromine, BrBr	reverse of the addition of bromine to the C=C bond	28.8
OCCC(O)OC[SiH3] -> OCC=COC[SiH3] + water, O	reverse of the addition of water to the C=C bond	16.7
OCC(Cl)COC[SiH3] -> OCC=COC[SiH3] + hydrogen chloride, Cl	reverse of the addition of hydrogen chloride to the C=C bond	12.0
OC(Cl)C=COC[SiH3] + hydrogen chloride, Cl -> OCC=COC[SiH3] + chlorine, ClCl	reverse of the chlorination of a saturated carbon	31.8
C#CC(CC)OC=C -> C#CC(C=C)OC=C + hydrogen, [H][H]	reverse of the hydrogenation of the C=C bond	32.8
C#CC(C=C)OC(Br)CBr -> C#CC(C=C)OC=C + bromine, BrBr	reverse of the addition of bromine to the C=C bond	28.6
propyne, C#CC + C=CCOC=C -> C#CC(C=C)OC=C + methane, C	reverse of the exchange of groups with methane	-0.5
C#CC(OC=C)C(Br)CBr -> C#CC(C=C)OC=C + bromine, BrBr	reverse of the addition of bromine to the C=C bond	28.3
C=CC(C)OC(Br)C(Br)C#N -> C=CC(C)OC=CC#N + bromine, BrBr	reverse of the addition of bromine to the C=C bond	19.7
C=CC(C)(Cl)OC=CC#N + hydrogen chloride, Cl -> C=CC(C)OC=CC#N + chlorine, ClCl	reverse of the chlorination of a saturated carbon	30.7
C=CC(C)OC(Cl)CC#N -> C=CC(C)OC=CC#N + hydrogen chloride, Cl	reverse of the addition of hydrogen chloride to the C=C bond	13.8
C=CC(C)OCC(Br)C#N -> C=CC(C)OC=CC#N + hydrogen bromide, Br	reverse of the addition of hydrogen bromide to the C=C bond	5.5
propene, C=CC + OCOC=CF -> C=CC(O)OC=CF + methane, C	reverse of the exchange of groups with methane	-5.7
C=CC(O)OC(O)CF -> C=CC(O)OC=CF + water, O	reverse of the addition of water to the C=C bond	18.0
OC(OC=CF)C(Br)CBr -> C=CC(O)OC=CF + bromine, BrBr	reverse of the addition of bromine to the C=C bond	29.2
C=CC(O)OC(Br)C(F)Br -> C=CC(O)OC=CF + bromine, BrBr	reverse of the addition of bromine to the C=C bond	28.7